Distorted molecules: calculated positions (Å) and forces (meV/Å, ±9); atoms in the order of the SMILES, hydrogens last

## FC(F)(F)c1ccc([C@H]2C=CCC2)cc1

Energy above the relaxed shape: 686 meV

F1: at (-4.930, -0.843, 0.581); force (34, -1, -11)
C2: at (-3.852, -1.502, 1.019); force (22, -50, 105)
F3: at (-3.954, -1.593, 2.350); force (-12, 6, -28)
F4: at (-3.943, -2.753, 0.540); force (-6, 18, -6)
C5: at (-2.577, -0.840, 0.596); force (451, 168, -56)
C6: at (-1.435, -0.968, 1.382); force (2427, 440, 432)
C7: at (-0.138, -0.405, 1.035); force (-9326, 867, -6269)
C8: at (-0.173, 0.309, -0.244); force (1202, -747, 1931)
C9: at (1.131, 0.905, -0.702); force (-34, 126, -181)
C10: at (1.885, 1.672, 0.360); force (-8, -13, -32)
C11: at (3.195, 1.424, 0.318); force (3, 20, 27)
C12: at (3.542, 0.450, -0.776); force (-1, 24, -25)
C13: at (2.174, -0.152, -1.134); force (7, 20, -10)
C14: at (-1.327, 0.429, -1.015); force (77, -200, 400)
C15: at (-2.525, -0.141, -0.603); force (-50, -13, -27)
H16: at (-1.482, -1.506, 2.318); force (-226, -80, 31)
H17: at (0.641, -0.486, 1.576); force (5331, -556, 3730)
H18: at (0.915, 1.578, -1.538); force (45, 35, -42)
H19: at (1.399, 2.370, 1.028); force (-1, 2, -3)
H20: at (3.933, 1.899, 0.949); force (-9, -19, -8)
H21: at (4.262, -0.306, -0.466); force (12, -11, 6)
H22: at (3.983, 0.981, -1.625); force (-3, -8, 5)
H23: at (2.013, -1.053, -0.540); force (-5, -13, -6)
H24: at (2.079, -0.423, -2.183); force (1, -9, -3)
H25: at (-1.289, 0.979, -1.946); force (63, -8, 42)
H26: at (-3.416, -0.037, -1.206); force (4, 2, -2)

## CB(C)CC(F)F

Energy above the relaxed shape: 508 meV

C1: at (-1.866, 0.966, -0.227); force (-772, -932, 1047)
B2: at (-0.422, 0.402, -0.252); force (458, -1005, 1114)
C3: at (0.441, 0.482, -1.530); force (1305, -2339, 439)
C4: at (0.151, -0.332, 1.096); force (-363, 1976, -2137)
C5: at (1.372, -1.117, 0.946); force (678, 1535, 2401)
F6: at (1.820, -1.544, 2.197); force (-134, -62, -326)
F7: at (1.148, -2.154, 0.230); force (-522, -3311, -1873)
H8: at (-2.513, 0.173, -0.677); force (438, 438, -83)
H9: at (-2.287, 1.021, 0.816); force (390, 532, -1045)
H10: at (-1.962, 1.860, -0.836); force (-329, 154, 214)
H11: at (0.825, -0.573, -1.784); force (-634, 1292, 357)
H12: at (-0.118, 0.807, -2.357); force (-363, 795, -1209)
H13: at (1.378, 1.016, -1.376); force (-83, 393, -149)
H14: at (-0.613, -0.867, 1.565); force (-1148, -1110, 790)
H15: at (0.346, 0.505, 1.723); force (285, 833, 828)
H16: at (2.200, -0.605, 0.526); force (795, 811, -368)

## C=C(C)NC(=O)NN

Energy above the relaxed shape: 6281 meV

C1: at (-0.891, 1.327, 1.753); force (1193, -9016, 2402)
C2: at (-0.461, 0.087, 1.339); force (322, 1813, -3553)
C3: at (-0.493, -1.276, 2.065); force (12622, 17125, 11032)
N4: at (0.157, -0.058, -0.119); force (-1015, 191, 2382)
C5: at (0.270, 0.942, -1.148); force (-7662, 4831, 15082)
O6: at (-0.176, 2.097, -0.904); force (1100, -1726, -1589)
N7: at (0.808, 0.511, -2.101); force (4668, 656, -16854)
N8: at (1.039, -0.747, -2.357); force (2361, -7578, -3296)
H9: at (-1.336, 1.294, 2.679); force (-904, 272, 2067)
H10: at (-0.903, 2.093, 1.217); force (193, 6253, -4463)
H11: at (-0.836, -0.975, 3.108); force (429, -980, -1253)
H12: at (-0.975, -1.789, 1.657); force (-12508, -14079, -10480)
H13: at (0.577, -1.425, 2.048); force (115, -1252, 467)
H14: at (0.477, -0.983, -0.419); force (-314, 605, 576)
H15: at (0.618, 1.011, -3.106); force (687, -228, 3781)
H16: at (2.041, -0.979, -2.771); force (-2543, 1207, 1406)
H17: at (0.395, -1.251, -3.117); force (1257, 1906, 2295)

## COC1=C[C@H]1F

Energy above the relaxed shape: 1145 meV

C1: at (0.522, 0.649, -1.748); force (-1613, -1532, 2294)
O2: at (0.609, 0.900, -0.215); force (2539, 3895, -5554)
C3: at (-0.107, 0.153, 0.445); force (461, -1271, 767)
C4: at (-0.683, -0.964, 0.666); force (-4707, -4733, -3210)
C5: at (-0.260, -0.243, 1.768); force (-2065, 2121, 5699)
F6: at (0.736, -0.795, 2.533); force (1153, -268, 407)
H7: at (1.063, 1.403, -2.278); force (315, 350, 117)
H8: at (-0.576, 0.625, -1.992); force (1164, 301, 144)
H9: at (0.903, -0.384, -1.866); force (49, 768, -150)
H10: at (-1.398, -1.774, 0.266); force (1599, 1362, 913)
H11: at (-0.935, 0.329, 2.535); force (1104, -993, -1429)

## C/C=C\OCBr

Energy above the relaxed shape: 367 meV

C1: at (-0.459, 2.024, 0.548); force (-1038, -2195, -3325)
C2: at (-0.499, 0.667, 1.121); force (98, 275, 1622)
C3: at (-0.224, -0.472, 0.540); force (129, -69, -2711)
O4: at (0.036, -0.493, -0.873); force (-280, -798, 1698)
C5: at (0.521, -1.719, -1.298); force (866, 2007, -2393)
Br6: at (2.417, -1.931, -0.805); force (-26, -171, 66)
H7: at (-1.417, 2.473, 0.584); force (-1018, 519, 109)
H8: at (0.208, 2.634, 0.990); force (2249, 1947, 1748)
H9: at (-0.172, 1.955, -0.532); force (-273, 114, 846)
H10: at (-0.702, 0.576, 2.183); force (-110, 50, -30)
H11: at (-0.278, -1.442, 0.977); force (68, -441, 391)
H12: at (0.020, -2.578, -0.950); force (-642, -838, 600)
H13: at (0.530, -1.644, -2.426); force (-23, -400, 1378)

## NC/C=C\C(=O)CC(N)=O

Energy above the relaxed shape: 489 meV

N1: at (-1.750, 3.383, 0.666); force (140, -846, 1068)
C2: at (-0.851, 2.302, 0.375); force (1597, -1220, -429)
C3: at (-1.233, 1.048, 1.128); force (-1324, 853, 603)
C4: at (-0.859, -0.220, 0.913); force (427, 1010, 56)
C5: at (0.148, -0.606, -0.084); force (-2765, -2096, 2131)
O6: at (0.746, 0.186, -0.703); force (2626, 3135, -2433)
C7: at (0.260, -2.057, -0.318); force (1252, -1505, -1803)
C8: at (1.678, -2.610, -0.629); force (500, -3130, 1397)
N9: at (2.461, -1.896, -1.440); force (-568, 2039, -415)
O10: at (2.052, -3.742, -0.186); force (-1299, 2917, -957)
H11: at (-2.635, 3.223, 0.253); force (-885, -110, -410)
H12: at (-1.396, 4.224, 0.313); force (472, 1328, -523)
H13: at (-0.740, 2.030, -0.711); force (-71, 365, 826)
H14: at (0.194, 2.546, 0.728); force (-1003, 37, -437)
H15: at (-1.990, 1.247, 1.936); force (851, -280, -779)
H16: at (-1.245, -0.954, 1.563); force (-389, -875, 500)
H17: at (-0.349, -2.322, -1.217); force (300, 331, 537)
H18: at (-0.108, -2.651, 0.472); force (-420, -518, 932)
H19: at (3.405, -2.196, -1.561); force (242, -171, 5)
H20: at (2.214, -0.895, -1.587); force (319, -1265, 131)